Computed geometry (gas phase, Å, at the energy minimum)

**C=CCCn1nnnc1[N+](=O)[O-], C5H7N5O2**

Rotational constants (GHz): 1.148, 1.053, 0.753

19
C5H7N5O2
C 1.3916 1.7146 -0.0083
H -0.3365 2.0063 -1.1517
H -0.5084 -1.8703 -1.6762
H 0.3724 0.1738 -2.7092
N 0.5788 -2.3145 1.8682
C 0.4960 1.3494 -0.9251
C -0.6056 -0.6395 1.4132
H -1.5414 -0.4960 -1.2295
H 1.3160 2.6602 0.5082
C -0.5490 -0.9248 -1.1428
H 1.5066 -0.4396 -1.5076
N -1.4294 0.5427 1.5374
O -2.2379 0.7400 0.6370
N -0.3317 -1.2641 0.2603
O -1.2561 1.2340 2.5174
C 0.5332 0.0341 -1.6391
N 0.4402 -2.3145 0.5797
N -0.0673 -1.2669 2.4252
H 2.2285 1.0753 0.2429

**CC[C@H]1O[C@H]1COC, C6H12O2**

Rotational constants (GHz): 2.726, 1.412, 1.027

20
C6H12O2
C 0.9117 -1.2015 0.3591
C -2.0111 0.4026 1.1098
H -1.2021 1.1273 1.0285
H 1.7335 -1.3333 1.0546
H -2.5021 -1.5711 0.3757
H 0.3619 -0.2384 -1.4741
H 0.9251 2.0732 -1.9289
C -1.6821 -0.8536 0.3112
H 2.6480 1.7414 -1.6441
O 0.2623 -2.4195 -0.0195
C 1.7007 1.9977 -1.1604
H -1.5563 -0.6170 -0.7437
H 2.0939 -0.5383 -1.2870
C -0.4377 -1.5057 0.8363
H -0.5096 -1.8590 1.8613
H -2.1482 0.1680 2.1656
C 1.1845 -0.2361 -0.7534
H -2.9284 0.8654 0.7507
O 1.3544 1.0429 -0.1834
H 1.8015 2.9551 -0.6582

**CC[C@H]1O[C@@H]1COC, C6H12O2**

Rotational constants (GHz): 6.483, 0.896, 0.838

20
C6H12O2
O 0.6610 0.3302 0.3947
H 2.6170 -3.1577 -0.5405
H -0.4818 -1.3828 0.8536
O -1.8409 2.3170 -0.1692
C 0.9100 -1.8422 -0.7879
H -0.9910 2.8281 1.6513
C 1.9877 -2.5042 0.0608
H 1.3638 -1.2680 -1.5965
C 0.0601 -0.9190 0.0323
H -1.1140 4.1044 0.4174
H -1.8083 0.6953 1.1154
H -0.2235 0.6096 -1.5135
H -2.5916 0.4842 -0.4677
H 1.5429 -3.1040 0.8549
H 2.6215 -1.7494 0.5234
C -1.7393 0.9293 0.0459
C -0.8971 3.0538 0.5853
H 0.1267 2.8379 0.2763
H 0.2677 -2.5990 -1.2437
C -0.4708 0.3367 -0.4922

**CO/C(=N\c1ccc(SC)cc1)[C@H](NN)c1nc(F)ns1, C12H14FN5OS2**

Rotational constants (GHz): 0.492, 0.114, 0.104

35
C12H14FN5OS2
H -2.1770 -2.2301 -1.5920
H 2.7312 1.1602 -0.8183
S -3.6318 3.3403 0.2259
N 0.1992 1.0639 -0.2031
C 4.0781 -3.9826 1.5455
H -0.4997 3.8310 -2.9715
H 4.5440 -0.2719 0.0926
H -2.1394 -0.8193 -2.6627
N -3.5066 0.8477 0.5870
H -3.1554 -0.8081 -1.1821
H -0.1200 -0.9135 1.5965
C 1.1892 0.1956 0.3065
N -4.6544 2.7125 1.3604
C 0.8999 -0.7774 1.2662
C 1.9202 -1.5422 1.8102
C -1.9066 1.6339 -1.1728
C -2.9727 1.8032 -0.1322
C -0.8682 0.6089 -0.7193
H -2.3673 1.3173 -2.1079
C 3.5237 -0.4074 0.4225
N -0.5566 2.8885 -2.6129
C 2.5081 0.3883 -0.0946
H 1.6955 -2.2695 2.5785
H 3.1146 -4.2657 1.9612
H -0.7184 3.1337 -0.6240
C -2.2240 -1.1477 -1.6280
H 4.0473 -4.0359 0.4604
H 0.3843 2.5756 -2.3933
S 4.5560 -2.3262 2.0856
C 3.2392 -1.3765 1.3818
F -5.1083 0.6620 2.2028
C -4.4311 1.4342 1.3855
N -1.3329 2.9414 -1.4120
O -1.1005 -0.7023 -0.8628
H 4.8403 -4.6620 1.9206